**Computed conformers (isolated molecules, atoms numbered as in the SMILES, hydrogens last, ±0.1 kcal/mol)**

**CN(/C=C/C1CC1)CCCO**

| conformer | shape | ΔE (kcal/mol) |
| --- | --- | --- |
| 1 | C1-N2-C3-C4 8°; C3-C4-C5-C6 -27°; C1-N2-C8-C9 -73°; N2-C8-C9-C10 -60°; C8-C9-C10-O11 70° | 0.00 |
| 2 | C1-N2-C3-C4 9°; C3-C4-C5-C6 -26°; C1-N2-C8-C9 -159°; N2-C8-C9-C10 60°; C8-C9-C10-O11 -70° | 0.65 |
| 3 | C1-N2-C3-C4 -7°; C3-C4-C5-C6 99°; C1-N2-C8-C9 -62°; N2-C8-C9-C10 -60°; C8-C9-C10-O11 -61° | 1.19 |
| 4 | C1-N2-C3-C4 8°; C3-C4-C5-C6 156°; C1-N2-C8-C9 -158°; N2-C8-C9-C10 62°; C8-C9-C10-O11 -69° | 2.51 |

**C[C@H](C/N=C/c1cncc(B(O)O)n1)c1ccnnc1**

| conformer | shape | ΔE (kcal/mol) |
| --- | --- | --- |
| 1 | C1-C2-C3-N4 176°; C2-C3-N4-C5 -123°; N4-C5-C6-C7 0°; C9-C10-B11-O12 180°; C10-B11-O12-H30 0°; hydrogen bond O12-H···N14 2.28 Å | 0.00 |
| 2 | C1-C2-C3-N4 177°; C2-C3-N4-C5 -121°; N4-C5-C6-C7 2°; C9-C10-B11-O12 180°; C10-B11-O12-H30 0°; hydrogen bond O12-H···N14 2.28 Å | 0.01 |
| 3 | C1-C2-C3-N4 -62°; C2-C3-N4-C5 -120°; N4-C5-C6-C7 176°; C9-C10-B11-O12 -179°; C10-B11-O12-H30 0°; hydrogen bond O12-H···N14 2.25 Å | 1.74 |
| 4 | C1-C2-C3-N4 62°; C2-C3-N4-C5 -123°; N4-C5-C6-C7 2°; C9-C10-B11-O12 179°; C10-B11-O12-H30 0°; hydrogen bond O12-H···N14 2.23 Å | 3.23 |

**C=CN(C)Cc1ccc(N)cc1**

| conformer | shape | ΔE (kcal/mol) |
| --- | --- | --- |
| 1 | C1-C2-N3-C4 8°; C2-N3-C5-C6 155°; N3-C5-C6-C7 -50°; C8-C9-N10-H23 -28° | 0.00 |
| 2 | C1-C2-N3-C4 7°; C2-N3-C5-C6 -89°; N3-C5-C6-C7 -128°; C8-C9-N10-H23 27° | 0.21 |
| 3 | C1-C2-N3-C4 -145°; C2-N3-C5-C6 168°; N3-C5-C6-C7 -62°; C8-C9-N10-H23 -156° | 0.77 |
| 4 | C1-C2-N3-C4 157°; C2-N3-C5-C6 93°; N3-C5-C6-C7 133°; C8-C9-N10-H23 156° | 1.63 |
| 5 | C1-C2-N3-C4 -159°; C2-N3-C5-C6 -89°; N3-C5-C6-C7 -103°; C8-C9-N10-H23 156° | 1.91 |

**CC(C)(C)[C@@H]1C=C[C@H](B(O)O)C=C1**

| conformer | shape | ΔE (kcal/mol) |
| --- | --- | --- |
| 1 | C1-C2-C5-C6 180°; C7-C8-B9-O10 152°; C8-B9-O10-H27 177°; C8-B9-O11-H28 0° | 0.00 |
| 2 | C1-C2-C5-C6 -57°; C7-C8-B9-O10 26°; C8-B9-O10-H27 178°; C8-B9-O11-H28 -178° | 4.39 |

**CS(=O)(=O)[C@H]1CC[C@H](C(=O)c2nncs2)c2nccnc21**

| conformer | shape | ΔE (kcal/mol) |
| --- | --- | --- |
| 1 | C1-S2-C5-C6 160°; C7-C8-C9-O10 -93°; C8-C9-C11-N12 4° | 0.00 |
| 2 | C1-S2-C5-C6 165°; C7-C8-C9-O10 106°; C8-C9-C11-N12 3° | 0.72 |
| 3 | C1-S2-C5-C6 162°; C7-C8-C9-O10 105°; C8-C9-C11-N12 4° | 1.27 |
| 4 | C1-S2-C5-C6 162°; C7-C8-C9-O10 -42°; C8-C9-C11-N12 -7° | 2.30 |
| 5 | C1-S2-C5-C6 162°; C7-C8-C9-O10 -37°; C8-C9-C11-N12 -8° | 2.34 |

**CS(=O)(=O)[C@H]1CC[C@@H](C(=O)c2nncs2)c2nccnc21**

| conformer | shape | ΔE (kcal/mol) |
| --- | --- | --- |
| 1 | C1-S2-C5-C6 -145°; C7-C8-C9-O10 -99°; C8-C9-C11-N12 2° | 0.00 |
| 2 | C1-S2-C5-C6 158°; C7-C8-C9-O10 42°; C8-C9-C11-N12 8° | 0.20 |
| 3 | C1-S2-C5-C6 -176°; C7-C8-C9-O10 -97°; C8-C9-C11-N12 5° | 0.63 |
| 4 | C1-S2-C5-C6 161°; C7-C8-C9-O10 99°; C8-C9-C11-N12 -3° | 1.29 |
| 5 | C1-S2-C5-C6 -102°; C7-C8-C9-O10 65°; C8-C9-C11-N12 2° | 1.88 |